## Bonds broken and formed, calculated (isolated molecules, 298.15 K, bond dissociation enthalpies in kcal/mol, from a machine-learned potential, ±0.6 kcal/mol)

COC(=O)CCc1cccc(SC)c1 + BrBr -> COC(=O)CC(Br)c1cccc(SC)c1 + Br
Broken: C-H in COC(=O)CCc1cccc(SC)c1 90.3, Br-Br in BrBr 46.0
Formed: C-Br in COC(=O)CC(Br)c1cccc(SC)c1 59.8, H-Br in Br 87.2
ΔH = 136.3 - 147.0 = -10.7 kcal/mol

COC(=O)c1cccc(CCBr)c1 + C -> CC + O=C(O)c1cccc(CCBr)c1
Broken: C-O in COC(=O)c1cccc(CCBr)c1 87.8, C-H in C 104.7
Formed: C-C in CC 90.0, O-H in O=C(O)c1cccc(CCBr)c1 109.6
ΔH = 192.5 - 199.6 = -7.1 kcal/mol

COC(=O)c1cccc(CCC(C)=O)c1 + CCl -> CCCC(C)=O + COC(=O)c1cccc(Cl)c1
Broken: C-C in COC(=O)c1cccc(CCC(C)=O)c1 103.8, C-Cl in CCl 83.6
Formed: C-C in CCCC(C)=O 89.5, C-Cl in COC(=O)c1cccc(Cl)c1 96.7
ΔH = 187.4 - 186.2 = 1.2 kcal/mol

COC(=O)c1cccc(CCCO)c1 + N -> COC(=O)c1cccc(CCN)c1 + CO
Broken: C-C in COC(=O)c1cccc(CCCO)c1 87.5, N-H in N 107.2
Formed: C-N in COC(=O)c1cccc(CCN)c1 86.8, C-H in CO 96.0
ΔH = 194.7 - 182.8 = 11.9 kcal/mol

COC(=O)c1cccc(CCF)c1 + F -> FCCc1cccc(F)c1 + COC=O
Broken: C-C in COC(=O)c1cccc(CCF)c1 107.7, F-H in F 136.3
Formed: C-F in FCCc1cccc(F)c1 126.5, C-H in COC=O 99.4
ΔH = 244.0 - 225.9 = 18.1 kcal/mol

COC(=O)c1cccc(CCOC(C)=O)c1 + CCl -> COC(C)=O + COC(=O)c1cccc(CCCl)c1
Broken: O-C in COC(=O)c1cccc(CCOC(C)=O)c1 89.9, C-Cl in CCl 83.6
Formed: O-C in COC(C)=O 87.2, C-Cl in COC(=O)c1cccc(CCCl)c1 85.2
ΔH = 173.5 - 172.4 = 1.1 kcal/mol